Tautomers (computed, isolated molecules, 298.15 K, machine-learned potential, ±0.6 kcal/mol)

tautomer A,tautomer B,ΔH (A to B) (kcal/mol),ΔG (A to B) (kcal/mol)
Nc1ccc(C(F)(F)F)nn1,N=c1ccc(C(F)(F)F)n[nH]1,7.7,7.7
CC(=O)NCC(=O)N(C)CNC(C)=O,CC(=O)NC=C(O)N(C)CNC(C)=O,20.9,21.6
CC(=O)NCC(=O)N(C)CNC(C)=O,C=C(O)NCN(C)C(=O)CN=C(C)O,39.1,41.0
CC(=O)NCC(=O)N(C)CNC(C)=O,C=C(O)NCC(=O)N(C)CNC(C)=O,27.6,27.8
CC(=O)NCC(=O)N(C)CNC(C)=O,C=C(O)NC=C(O)N(C)CNC(C)=O,46.7,47.4